## Isomers (computed, gas phase, 298.15 K, machine-learned potential, ±1.3 kJ/mol)

### C15H23N3O4S

isomer: ΔH relative to the lowest isomer listed (kJ/mol)
CC(=O)[C@]1(C)CCCC[C@@H]1NS(=O)(=O)c1nnccc1CCO: 0
CC(=O)[C@]1(C)CCCC[C@H]1NS(=O)(=O)c1nnccc1CCO: 9

### C14H24N2O2S

C=C[C@H]1N[C@H](C)[C@H]2CCC[C@@]2(NC(C)=O)[C@@H](CO)S1: 0
C=C[C@H]1N[C@H](C)[C@@H]2CCC[C@@]2(NC(C)=O)[C@H](CO)S1: 9
C=C[C@H]1N[C@@H](C)[C@H]2CCC[C@]2(NC(C)=O)[C@@H](CO)S1: 11
C=C[C@H]1N[C@H](C)[C@@H]2CCC[C@@]2(NC(C)=O)[C@@H](CO)S1: 16